**Calculated conformers of C=C/C=C\C=N/c1ccncc1 (gas phase, atoms numbered as in the SMILES, hydrogens last, ±0.4 kJ/mol)**

conformer: shape, energy above the lowest (kJ/mol)
1: C1-C2-C3-C4 180°; C3-C4-C5-N6 180°; C5-N6-C7-C8 -92°, 0.00
2: C1-C2-C3-C4 -180°; C3-C4-C5-N6 -178°; C5-N6-C7-C8 81°, 0.02
3: C1-C2-C3-C4 180°; C3-C4-C5-N6 -177°; C5-N6-C7-C8 -111°, 0.15
4: C1-C2-C3-C4 41°; C3-C4-C5-N6 -169°; C5-N6-C7-C8 -116°, 10.96